Conformers of CC(=O)CC[C@@H](C)OC(=O)C[Si](C)(C)C (calculated, gas phase, atoms numbered as in the SMILES, hydrogens last, from a machine-learned potential, ±0.1 kcal/mol)

{"conformer": "1", "shape": "C1-C2-C4-C5 -162°; C2-C4-C5-C6 82°; C4-C5-C6-C7 168°; C5-C6-O8-C9 90°; C6-O8-C9-O10 2°", "energy_above_the_lowest_kcal_per_mol": 0.00}
{"conformer": "2", "shape": "C1-C2-C4-C5 169°; C2-C4-C5-C6 -72°; C4-C5-C6-C7 173°; C5-C6-O8-C9 155°; C6-O8-C9-O10 -3°", "energy_above_the_lowest_kcal_per_mol": 0.06}
{"conformer": "3", "shape": "C1-C2-C4-C5 -179°; C2-C4-C5-C6 -179°; C4-C5-C6-C7 178°; C5-C6-O8-C9 156°; C6-O8-C9-O10 -2°", "energy_above_the_lowest_kcal_per_mol": 0.38}
{"conformer": "4", "shape": "C1-C2-C4-C5 57°; C2-C4-C5-C6 57°; C4-C5-C6-C7 68°; C5-C6-O8-C9 81°; C6-O8-C9-O10 1°", "energy_above_the_lowest_kcal_per_mol": 0.44}
{"conformer": "5", "shape": "C1-C2-C4-C5 -170°; C2-C4-C5-C6 72°; C4-C5-C6-C7 75°; C5-C6-O8-C9 153°; C6-O8-C9-O10 6°", "energy_above_the_lowest_kcal_per_mol": 1.19}